## Reaction energies, calculated (isolated molecules, 298.15 K, ±0.05 eV)

| reaction | type | reaction enthalpy (eV) | ΔG (eV) |
| --- | --- | --- | --- |
| O=C(Oc1ccoc1)c1ccccc1Cc1ccccn1 + ClCl (chlorine) ⇌ O=C(Oc1ccoc1)c1cc(Cl)ccc1Cc1ccccn1 + Cl (hydrogen chloride) | chlorination of the aromatic ring | -1.233 | -1.217 |
| O=C(Oc1cnc2[nH]cnc2c1)c1ncns1 + O[N+](=O)[O-] (nitric acid) ⇌ O=C(Oc1cnc2[nH]c([N+](=O)[O-])nc2c1)c1ncns1 + O (water) | nitration of the aromatic ring with nitric acid | -1.035 | -0.963 |
| O=C(Oc1cnc2[nH]cnc2n1)c1cnc2ncoc2n1 + O[N+](=O)[O-] (nitric acid) ⇌ O=C(Oc1cnc2[nH]cnc2n1)c1nc2ocnc2nc1[N+](=O)[O-] + O (water) | nitration of the aromatic ring with nitric acid | -0.869 | -0.790 |
| O=C(Oc1cnn(CC(=O)c2cc[nH]n2)n1)c1cnsc1 + [H][H] (hydrogen) ⇌ O=C(Oc1cnn(CC(O)c2cc[nH]n2)n1)c1cnsc1 | hydrogenation of the C=O bond | -0.695 | -0.300 |
| O=C(Oc1cnno1)c1ccc(NS(=O)(=O)c2ccccc2)nn1 + C (methane) ⇌ Cc1ccc(NS(=O)(=O)c2ccccc2)nn1 + O=COc1cnno1 | exchange of groups with methane | 0.211 | 0.052 |